## Enthalpies of isomers, calculated (gas phase, 298.15 K)

### C7H8O2S (±0.8 kJ/mol)

isomer: relative enthalpy (kJ/mol)
OC/C(O)=C\c1cccs1: 9
OC/C(O)=C/c1cccs1: 0

### C4H9ClOS2 (±1.5 kJ/mol)

C[S@@](=O)CC[C@H](S)Cl: 0
CSC[C@@H](Cl)[S@](C)=O: 12

### C14H13FO2S (±3 kJ/mol)

CS(=O)(=O)[C@@H](c1ccccc1)c1ccc(F)cc1: 48
CC(=O)O[C@@H](Cc1ccc(F)cc1)c1cccs1: 0
CS(=O)(=O)c1cccc(Cc2ccccc2)c1F: 59
CS(=O)(=O)Cc1cccc(-c2ccc(F)cc2)c1: 24
O=C(Cc1ccc(F)cc1)C[C@@H](O)c1cccs1: 45

### C6H11N (±0.7 kJ/mol)

C=C(C)/C(C)=N\C: 12
C=C(C)/C(C)=N/C: 0